**Computed conformers (gas phase, atoms numbered as in the SMILES, hydrogens last, ±0.004 eV)**

CSC/C=N\CCN:

conformer: shape | energy above the lowest (eV)
1: C1-S2-C3-C4 -65°; S2-C3-C4-N5 115°; C4-N5-C6-C7 -173°; N5-C6-C7-N8 59°; C6-C7-N8-H19 62° | 0.000
2: C1-S2-C3-C4 -66°; S2-C3-C4-N5 114°; C4-N5-C6-C7 97°; N5-C6-C7-N8 -72°; C6-C7-N8-H19 -82° | 0.032
3: C1-S2-C3-C4 76°; S2-C3-C4-N5 124°; C4-N5-C6-C7 -100°; N5-C6-C7-N8 67°; C6-C7-N8-H19 -72° | 0.041
4: C1-S2-C3-C4 -65°; S2-C3-C4-N5 116°; C4-N5-C6-C7 -179°; N5-C6-C7-N8 179°; C6-C7-N8-H19 -173° | 0.045

CSC/C=N\CCO:

1: C1-S2-C3-C4 -65°; S2-C3-C4-N5 114°; C4-N5-C6-C7 180°; N5-C6-C7-O8 57°; C6-C7-O8-H19 -53° | 0.000
2: C1-S2-C3-C4 -65°; S2-C3-C4-N5 113°; C4-N5-C6-C7 -160°; N5-C6-C7-O8 -56°; C6-C7-O8-H19 48°; hydrogen bond O8-H···N5 2.25 Å | 0.000
3: C1-S2-C3-C4 62°; S2-C3-C4-N5 83°; C4-N5-C6-C7 -172°; N5-C6-C7-O8 -57°; C6-C7-O8-H19 51°; hydrogen bond O8-H···N5 2.29 Å | 0.058
4: C1-S2-C3-C4 175°; S2-C3-C4-N5 92°; C4-N5-C6-C7 -160°; N5-C6-C7-O8 -57°; C6-C7-O8-H19 50°; hydrogen bond O8-H···N5 2.28 Å | 0.062
5: C1-S2-C3-C4 -66°; S2-C3-C4-N5 114°; C4-N5-C6-C7 95°; N5-C6-C7-O8 -71°; C6-C7-O8-H19 168° | 0.071

CSC/C=N\CF:

1: C1-S2-C3-C4 -65°; S2-C3-C4-N5 115°; C4-N5-C6-F7 -176° | 0.000
2: C1-S2-C3-C4 64°; S2-C3-C4-N5 72°; C4-N5-C6-F7 20° | 0.035
3: C1-S2-C3-C4 59°; S2-C3-C4-N5 72°; C4-N5-C6-F7 168° | 0.046
4: C1-S2-C3-C4 171°; S2-C3-C4-N5 102°; C4-N5-C6-F7 2° | 0.053
5: C1-S2-C3-C4 175°; S2-C3-C4-N5 90°; C4-N5-C6-F7 -178° | 0.074

CSC/C=N/COC(C)=O:

1: C1-S2-C3-C4 -64°; S2-C3-C4-N5 118°; C4-N5-C6-O7 133°; N5-C6-O7-C8 -77°; C6-O7-C8-C9 175° | 0.000
2: C1-S2-C3-C4 -69°; S2-C3-C4-N5 111°; C4-N5-C6-O7 1°; N5-C6-O7-C8 180°; C6-O7-C8-C9 -179° | 0.029
3: C1-S2-C3-C4 -68°; S2-C3-C4-N5 111°; C4-N5-C6-O7 0°; N5-C6-O7-C8 -178°; C6-O7-C8-C9 -179° | 0.030
4: C1-S2-C3-C4 -71°; S2-C3-C4-N5 109°; C4-N5-C6-O7 -122°; N5-C6-O7-C8 79°; C6-O7-C8-C9 -175° | 0.034
5: C1-S2-C3-C4 -80°; S2-C3-C4-N5 -121°; C4-N5-C6-O7 122°; N5-C6-O7-C8 -79°; C6-O7-C8-C9 176° | 0.111